Calculated isomers (isolated molecules, 298.15 K)

C13H21N5O2 (±0.3 kcal/mol):

isomer: relative enthalpy (kcal/mol)
- CC(C)[C@@H]1CC[C@]1(CO)C(=O)Nc1cc(NN)cnn1: 0.0
- CC(C)[C@@H]1CC[C@@]1(CO)C(=O)Nc1cc(NN)cnn1: 0.7

C17H32N2O3 (±0.3 kcal/mol):

- CN([C@@H]1CCCO1)[C@@]12CCC[C@@H]1OC[C@@H](C(C)(C)NO)CC2: 0.0
- CN([C@@H]1CCCO1)[C@@]12CCC[C@@H]1OC[C@H](C(C)(C)NO)CC2: 0.9
- CN([C@@H]1CCCO1)[C@@]12CCC[C@H]1OC[C@H](C(C)(C)NO)CC2: 3.5
- CN([C@@H]1CCCO1)[C@@]12CCC[C@H]1OC[C@@H](C(C)(C)NO)CC2: 4.1

C16H23ClN2O3S2 (±0.3 kcal/mol):

- NS(=O)(=O)[C@@]12CC[C@H](Cl)[C@@H](CCO)[C@@H]1C[C@@H](/C=N\c1cccs1)C2: 0.0
- NS(=O)(=O)[C@@]12CC[C@@H](Cl)[C@@H](CCO)[C@H]1C[C@@H](/C=N/c1cccs1)C2: 0.6
- NS(=O)(=O)[C@@]12CC[C@@H](Cl)[C@H](CCO)[C@H]1C[C@@H](/C=N\c1cccs1)C2: 1.0
- NS(=O)(=O)[C@@]12CC[C@@H](Cl)[C@H](CCO)[C@H]1C[C@H](/C=N\c1cccs1)C2: 1.2

C12H16N3O4PS (±0.3 kcal/mol):

- CP(C)[C@@]1(C(=O)O)C[C@@H]2NCC[C@@]21C(=O)Oc1cnns1: 0.0
- CP(C)[C@@]1(C(=O)O)C[C@H]2NCC[C@]21C(=O)Oc1cnns1: 0.6
- CP(C)[C@@]1(C(=O)O)C[C@@H]2NCC[C@]21C(=O)Oc1cnns1: 27.3
- CP(C)[C@@]1(C(=O)O)C[C@H]2NCC[C@@]21C(=O)Oc1cnns1: 27.7

C16H17ClN4O3 (±1 kcal/mol):

- CC(=O)Nc1ccnc2c1[C@@H](Cl)CC[C@@H]2NCC(=O)c1ccno1: 0.0
- C#Cc1ncc2nc(NOC(=O)OC3CCCCCC3)[nH]c2c1Cl: 37.9

C8H10O3 (±0.2 kcal/mol):

- C#CCCOC(=O)/C=C/CO: 0.0
- C#CCCOC(=O)/C=C\CO: 0.7